**Computed reaction energies (gas phase, 298.15 K, machine-learned potential, ±3 kJ/mol)**

| reaction | reaction enthalpy (kJ/mol) | Gibbs energy of reaction (kJ/mol) | log10 K |
| --- | --- | --- | --- |
| Oc1c[nH]cn1 + ClCl = Oc1nc[nH]c1Cl + Cl | -103.9 | -102.8 | 18.0 |
| Oc1c[nH]cn1 + O[N+](=O)[O-] = O=[N+]([O-])c1nc(O)c[nH]1 + O | -111.8 | -105.9 | 18.5 |
| Oc1c[nH]cn1 + ClCl = Oc1c[nH]c(Cl)n1 + Cl | -112.8 | -111.2 | 19.5 |
| Oc1c[nH]cn1 + O[N+](=O)[O-] = O=[N+]([O-])c1[nH]cnc1O + O | -130.2 | -122.6 | 21.5 |
| Oc1nc(C(F)(F)F)c[nH]1 + C = Cc1c[nH]c(O)n1 + FC(F)F | 17.2 | 9.6 | -1.7 |
| Oc1nc(C(F)(F)F)c[nH]1 + O[N+](=O)[O-] = O=[N+]([O-])c1[nH]c(O)nc1C(F)(F)F + O | -92.6 | -85.1 | 14.9 |
| Oc1nc(C(F)(F)F)c[nH]1 + ClCl = Oc1nc(C(F)(F)F)c(Cl)[nH]1 + Cl | -94.3 | -91.9 | 16.1 |
| Oc1nc(Cl)c[nH]1 + ClCl = Oc1nc(Cl)c(Cl)[nH]1 + Cl | -104.4 | -103.0 | 18.0 |
| Oc1nc(Cl)c[nH]1 + O[N+](=O)[O-] = O=[N+]([O-])c1[nH]c(O)nc1Cl + O | -110.3 | -103.9 | 18.2 |